Computed bond lengths and angles (isolated molecules, atoms numbered as in the SMILES, hydrogens last)

CCc1c(CCO)n[nH]c1S(=O)(=O)c1cc2cc(F)cnc2o1

bond	length (Å)
C1-C2	1.529
C2-C3	1.493
C3:C4	1.414
C4-C5	1.496
C5-C6	1.523
C6-O7	1.412
C4:N8	1.338
N8:N9	1.331
N9:C10	1.353
C10-S11	1.734
S11=O12	1.426
S11=O13	1.428
S11-C14	1.749
C14:C15	1.355
C15:C16	1.435
C16:C17	1.395
C17:C18	1.379
C18-F19	1.339
C18:C20	1.397
C20:N21	1.334
N21:C22	1.313
C22:O23	1.364
C10:C3	1.383
O23:C14	1.362
C22:C16	1.402

angle	value (degrees)
C1-C2-C3	112.0
C2-C3-C4	127.9
C2-C3-C10	128.6
C4-C3-C10	103.4
C3-C4-C5	127.7
C3-C4-N8	111.3
C5-C4-N8	121.0
C4-C5-C6	113.1
C5-C6-O7	112.6
C4-N8-N9	105.6
N8-N9-C10	111.9
N9-C10-S11	119.8
N9-C10-C3	107.8
S11-C10-C3	132.4

CC[C@H]1CCN[C@H]([C@H](N)N(C)C)[C@@H]1C(=O)CN(C)C

bond	length (Å)
C1-C2	1.523
C2-C3	1.532
C3-C4	1.534
C4-C5	1.525
C5-N6	1.465
N6-C7	1.458
C7-C8	1.536
C8-N9	1.458
C8-N10	1.464
N10-C11	1.456
N10-C12	1.458
C7-C13	1.542
C13-C14	1.520
C14=O15	1.221
C14-C16	1.528
C16-N17	1.457
N17-C18	1.450
N17-C19	1.449
C13-C3	1.551

angle	value (degrees)
C1-C2-C3	113.7
C2-C3-C4	113.3
C2-C3-C13	110.2
C4-C3-C13	111.3
C3-C4-C5	112.7
C4-C5-N6	112.2
C5-N6-C7	109.3
N6-C7-C8	113.5
N6-C7-C13	113.4
C8-C7-C13	112.4
C7-C8-N9	112.4
C7-C8-N10	112.5
N9-C8-N10	113.2
C8-N10-C11	110.5

CC[C@H]1CCN[C@H]([C@@H](N)N(C)C)[C@@H]1C(=O)CN(C)C

bond	length (Å)
C1-C2	1.523
C2-C3	1.531
C3-C4	1.532
C4-C5	1.527
C5-N6	1.460
N6-C7	1.463
C7-C8	1.530
C8-N9	1.464
C8-N10	1.457
N10-C11	1.453
N10-C12	1.456
C7-C13	1.534
C13-C14	1.511
C14=O15	1.216
C14-C16	1.524
C16-N17	1.448
N17-C18	1.456
N17-C19	1.452
C13-C3	1.551

angle	value (degrees)
C1-C2-C3	113.5
C2-C3-C4	113.8
C2-C3-C13	110.4
C4-C3-C13	109.8
C3-C4-C5	111.9
C4-C5-N6	112.9
C5-N6-C7	111.2
N6-C7-C8	108.3
N6-C7-C13	113.9
C8-C7-C13	113.6
C7-C8-N9	107.6
C7-C8-N10	111.5
N9-C8-N10	112.9
C8-N10-C11	111.1

CC[C@H]1CCN[C@@H]([C@H](N)N(C)C)[C@H]1C(=O)CN(C)C

bond	length (Å)
C1-C2	1.524
C2-C3	1.527
C3-C4	1.526
C4-C5	1.518
C5-N6	1.458
N6-C7	1.456
C7-C8	1.540
C8-N9	1.451
C8-N10	1.470
N10-C11	1.452
N10-C12	1.460
C7-C13	1.542
C13-C14	1.529
C14=O15	1.212
C14-C16	1.522
C16-N17	1.445
N17-C18	1.455
N17-C19	1.451
C13-C3	1.545

angle	value (degrees)
C1-C2-C3	113.8
C2-C3-C4	111.7
C2-C3-C13	113.5
C4-C3-C13	110.9
C3-C4-C5	110.7
C4-C5-N6	109.6
C5-N6-C7	111.3
N6-C7-C8	112.5
N6-C7-C13	110.6
C8-C7-C13	112.7
C7-C8-N9	106.9
C7-C8-N10	111.6
N9-C8-N10	114.0
C8-N10-C11	114.0

CC(=O)NCOC(=O)[C@H]1CCCO[C@H](NO)[C@]1(F)C(N)=O

bond	length (Å)
C1-C2	1.506
C2=O3	1.213
C2-N4	1.374
N4-C5	1.417
C5-O6	1.446
O6-C7	1.339
C7=O8	1.210
C7-C9	1.511
C9-C10	1.545
C10-C11	1.530
C11-C12	1.527
C12-O13	1.425
O13-C14	1.402
C14-N15	1.453
N15-O16	1.430
C14-C17	1.535
C17-F18	1.403
C17-C19	1.554
C19-N20	1.346
C19=O21	1.216
C17-C9	1.522

angle	value (degrees)
C1-C2-O3	123.3
C1-C2-N4	114.5
O3-C2-N4	122.2
C2-N4-C5	121.2
N4-C5-O6	112.7
C5-O6-C7	114.3
O6-C7-O8	123.0
O6-C7-C9	110.6
O8-C7-C9	126.3
C7-C9-C10	109.4
C7-C9-C17	111.6
C10-C9-C17	114.4
C9-C10-C11	115.4
C10-C11-C12	113.8